**Geometry (computed, isolated molecules, Å, at the energy minimum)**

20
C5H12NOP
H -1.68 1.17 -1.51
H -2.79 -0.11 -1.99
H 0.37 1.42 2.81
C -1.75 0.13 -1.82
C -1.15 -0.77 -0.75
C 0.10 0.63 2.11
C 0.32 -0.47 -0.47
H 2.85 1.21 -0.40
C 2.39 1.06 0.58
H 2.73 1.85 1.23
H -1.74 -0.76 0.17
H -1.21 0.01 -2.76
H 0.76 -1.27 0.13
P 0.57 1.14 0.41
H 0.60 -0.30 2.41
H 0.87 -0.42 -1.41
H 2.72 0.10 0.98
N -1.18 -2.16 -1.29
O -1.79 -2.94 -0.60
H -0.98 0.48 2.18

Structure: C[C@H](CP(C)C)N=O